**Proton affinities of NCc1nccc(-c2ccc(C(F)(F)F)cc2)n1 (computed, isolated molecules, 298.15 K, machine-learned potential, ±3 kJ/mol)**

| ion formed | atom | proton affinity (kJ/mol) |
| --- | --- | --- |
| NCc1nc(-c2ccc(C(F)(F)F)cc2)cc[nH+]1 | N | 957 |
| NCc1nccc(-c2ccc(C(F)(F)F)cc2)[nH+]1 | N | 952 |
| [NH3+]Cc1nccc(-c2ccc(C(F)(F)F)cc2)n1 | N | 941 |